**Computed bond lengths and angles (gas phase, atoms numbered as in the SMILES, hydrogens last)**

CS/C=C\C(=O)Cc1ccncc1:

bond	length (Å)
C1-S2	1.802
S2-C3	1.736
C3=C4	1.347
C4-C5	1.472
C5=O6	1.220
C5-C7	1.514
C7-C8	1.511
C8:C9	1.391
C9:C10	1.389
C10:N11	1.335
N11:C12	1.335
C12:C13	1.390
C13:C8	1.392

angle	value (degrees)
C1-S2-C3	99.2
S2-C3-C4	130.0
C3-C4-C5	130.4
C4-C5-O6	118.9
C4-C5-C7	121.5
O6-C5-C7	119.7
C5-C7-C8	111.9
C7-C8-C9	121.0
C7-C8-C13	121.7
C9-C8-C13	117.3
C8-C9-C10	119.3
C9-C10-N11	123.9
C10-N11-C12	116.5
N11-C12-C13	124.1

CS/C=C/C(C)=O:

bond	length (Å)
C1-S2	1.802
S2-C3	1.728
C3=C4	1.341
C4-C5	1.480
C5-C6	1.506
C5=O7	1.217

angle	value (degrees)
C1-S2-C3	100.3
S2-C3-C4	124.5
C3-C4-C5	119.7
C4-C5-C6	116.0
C4-C5-O7	122.3
C6-C5-O7	121.8